**Tautomers (calculated, gas phase, 298.15 K, ±0.4 kcal/mol)**

{"tautomer_a": "NC(=O)C=CCC=O", "tautomer_b": "NC(=O)C=CC=CO", "delta_h_a_to_b_kcal_per_mol": 2.2, "delta_g_a_to_b_kcal_per_mol": 3.9, "b_at_equilibrium": "<1"}
{"tautomer_a": "NC(=O)C=CCC=O", "tautomer_b": "N=C(O)C=CC=CO", "delta_h_a_to_b_kcal_per_mol": 13.3, "delta_g_a_to_b_kcal_per_mol": 14.8, "b_at_equilibrium": "<1"}
{"tautomer_a": "NC(=O)C=CCC=O", "tautomer_b": "N=C(O)C=CCC=O", "delta_h_a_to_b_kcal_per_mol": 11.4, "delta_g_a_to_b_kcal_per_mol": 12.3, "b_at_equilibrium": "<1"}
{"tautomer_a": "NC(=O)C=CCC=O", "tautomer_b": "N=C(O)CC=CC=O", "delta_h_a_to_b_kcal_per_mol": 9.7, "delta_g_a_to_b_kcal_per_mol": 10.6, "b_at_equilibrium": "<1"}